# Calculated conformers (gas phase, atoms numbered as in the SMILES, hydrogens last, ±0.1 kcal/mol)

## COCC(=O)C[C@@H]1CO1

conformer: shape | energy above the lowest (kcal/mol)
1: C1-O2-C3-C4 180°; O2-C3-C4-O5 -177°; C3-C4-C6-C7 179°; C4-C6-C7-C8 -95° | 0.00
2: C1-O2-C3-C4 -173°; O2-C3-C4-O5 -168°; C3-C4-C6-C7 87°; C4-C6-C7-C8 42° | 0.06
3: C1-O2-C3-C4 178°; O2-C3-C4-O5 163°; C3-C4-C6-C7 -169°; C4-C6-C7-C8 154° | 0.24
4: C1-O2-C3-C4 75°; O2-C3-C4-O5 2°; C3-C4-C6-C7 99°; C4-C6-C7-C8 36° | 0.28
5: C1-O2-C3-C4 -72°; O2-C3-C4-O5 -2°; C3-C4-C6-C7 -90°; C4-C6-C7-C8 145° | 0.45

## CN[C@@H]1CCC[C@@H](CSc2cccnc2C=O)O[C@@H]2CCSC[C@H]12

1: C1-N2-C3-C4 -60°; C6-C7-C8-S9 -166°; C7-C8-S9-C10 -128°; C8-S9-C10-C11 131°; N14-C15-C16-O17 175°; hydrogen bond N2-H···O18 2.20 Å | 0.00
2: C1-N2-C3-C4 -135°; C6-C7-C8-S9 54°; C7-C8-S9-C10 -91°; C8-S9-C10-C11 -9°; N14-C15-C16-O17 -177°; hydrogen bond N2-H···O18 2.14 Å | 1.85
3: C1-N2-C3-C4 -72°; C6-C7-C8-S9 -75°; C7-C8-S9-C10 -70°; C8-S9-C10-C11 109°; N14-C15-C16-O17 -164° | 2.03
4: C1-N2-C3-C4 -59°; C6-C7-C8-S9 -64°; C7-C8-S9-C10 86°; C8-S9-C10-C11 -122°; N14-C15-C16-O17 30°; hydrogen bond N2-H···O18 2.20 Å | 2.71
5: C1-N2-C3-C4 -153°; C6-C7-C8-S9 -180°; C7-C8-S9-C10 141°; C8-S9-C10-C11 122°; N14-C15-C16-O17 -175° | 3.35

## CN[C@@H]1CCC[C@@H](CSc2cccnc2C=O)O[C@H]2CCSC[C@H]21

1: C1-N2-C3-C4 -68°; C6-C7-C8-S9 60°; C7-C8-S9-C10 -179°; C8-S9-C10-C11 -1°; N14-C15-C16-O17 180°; O18 on C19 axial; C3 on C24 equatorial | 0.00
2: C1-N2-C3-C4 -85°; C6-C7-C8-S9 -178°; C7-C8-S9-C10 -88°; C8-S9-C10-C11 -2°; N14-C15-C16-O17 -179° | 0.76
3: C1-N2-C3-C4 -84°; C6-C7-C8-S9 -178°; C7-C8-S9-C10 -69°; C8-S9-C10-C11 128°; N14-C15-C16-O17 178° | 0.79
4: C1-N2-C3-C4 -67°; C6-C7-C8-S9 -75°; C7-C8-S9-C10 172°; C8-S9-C10-C11 112°; N14-C15-C16-O17 -171°; O18 on C19 axial; C3 on C24 equatorial | 1.53
5: C1-N2-C3-C4 59°; C6-C7-C8-S9 174°; C7-C8-S9-C10 34°; C8-S9-C10-C11 -132°; N14-C15-C16-O17 -176° | 2.93

## O=C(C[C@@H]1CO1)SCO

1: O1-C2-C3-C4 -48°; C2-C3-C4-C5 -97°; O1-C2-S7-C8 2°; C2-S7-C8-O9 -66°; S7-C8-O9-H17 71°; hydrogen bond O9-H···O1 2.14 Å | 0.00
2: O1-C2-C3-C4 32°; C2-C3-C4-C5 149°; O1-C2-S7-C8 5°; C2-S7-C8-O9 -68°; S7-C8-O9-H17 70°; hydrogen bond O9-H···O1 2.16 Å | 0.00
3: O1-C2-C3-C4 57°; C2-C3-C4-C5 -87°; O1-C2-S7-C8 3°; C2-S7-C8-O9 -66°; S7-C8-O9-H17 71°; hydrogen bond O9-H···O1 2.14 Å | 0.24
4: O1-C2-C3-C4 -70°; C2-C3-C4-C5 34°; O1-C2-S7-C8 4°; C2-S7-C8-O9 -66°; S7-C8-O9-H17 70°; hydrogen bond O9-H···O1 2.13 Å | 0.32
5: O1-C2-C3-C4 -99°; C2-C3-C4-C5 145°; O1-C2-S7-C8 0°; C2-S7-C8-O9 66°; S7-C8-O9-H17 -71°; hydrogen bond O9-H···O1 2.16 Å | 1.01

## C=C(CO/C=C\c1ccc(C)cc1)SC

1: C1-C2-C3-O4 -125°; C2-C3-O4-C5 70°; C3-O4-C5-C6 -167°; C5-C6-C7-C8 -12°; C1-C2-S14-C15 117° | 0.00
2: C1-C2-C3-O4 126°; C2-C3-O4-C5 174°; C3-O4-C5-C6 -154°; C5-C6-C7-C8 173°; C1-C2-S14-C15 150° | 0.10
3: C1-C2-C3-O4 1°; C2-C3-O4-C5 80°; C3-O4-C5-C6 -165°; C5-C6-C7-C8 178°; C1-C2-S14-C15 132° | 0.20
4: C1-C2-C3-O4 -9°; C2-C3-O4-C5 -80°; C3-O4-C5-C6 168°; C5-C6-C7-C8 179°; C1-C2-S14-C15 114° | 0.30
5: C1-C2-C3-O4 106°; C2-C3-O4-C5 160°; C3-O4-C5-C6 -169°; C5-C6-C7-C8 169°; C1-C2-S14-C15 -147° | 0.69

## N#CCC(=O)C(=O)Cc1ccncc1

1: C2-C3-C4-O5 0°; C3-C4-C6-O7 9°; C4-C6-C8-C9 78°; C6-C8-C9-C10 80° | 0.00
2: C2-C3-C4-O5 2°; C3-C4-C6-O7 11°; C4-C6-C8-C9 80°; C6-C8-C9-C10 82° | 0.01
3: C2-C3-C4-O5 123°; C3-C4-C6-O7 -25°; C4-C6-C8-C9 -65°; C6-C8-C9-C10 -59° | 0.32
4: C2-C3-C4-O5 110°; C3-C4-C6-O7 -5°; C4-C6-C8-C9 84°; C6-C8-C9-C10 78° | 0.82